Calculated isomers (isolated molecules, 298.15 K)

C8H11F3O (±0.9 kJ/mol):

isomer: relative enthalpy (kJ/mol)
FC(F)(F)O/C=C\CC1CCC1: 0
FC(F)(F)O/C=C/CC1CCC1: 2

C10H18O2 (±0.9 kJ/mol):

OCC[C@]12CCCO[C@H]1CCC2: 0
OCC[C@]12CCCO[C@@H]1CCC2: 12

C13H12N2O2 (±1.1 kJ/mol):

C=CC/C=N/OC(=O)Cc1ccc(C#N)cc1: 0
C=CC/C=N\OC(=O)Cc1ccc(C#N)cc1: 1

C13H20N4O3 (±1.3 kJ/mol):

CO[C@H]1OCNC[C@]1(C(=O)Nc1cccnc1)N(C)C: 0
CO[C@H]1OCNC[C@@]1(C(=O)Nc1cccnc1)N(C)C: 9

C10H14O2 (±0.9 kJ/mol):

C=CCC(=O)/C=C/[C@H](O)C(=C)C: 0
C=CCC(=O)/C=C\[C@H](O)C(=C)C: 4

C13H19NO (±3 kJ/mol):

CC(C)(C)CNC(=O)Cc1ccccc1: 0
CCc1cccc(NC(=O)CC(C)C)c1: 4
Cc1ccc(CC(=N)OCC(C)C)cc1: 70
COc1cc2c(cc1C(C)C)NCCC2: 97
Cc1ccc(/C=C/N(C)CCCO)cc1: 156
C=Cc1ccccc1NC(C)(C)COC: 182

C4H13NO2Si (±1.5 kJ/mol):

N[C@](O)(C[SiH3])CCO: 0
CO[C@](O)(CN)C[SiH3]: 25
COC[C@](N)(O)C[SiH3]: 38
COCC[C@](N)(O)[SiH3]: 70

C6H8ClFO (±0.8 kJ/mol):

O=C1CC[C@H](F)C[C@H]1Cl: 0
O=C1CC[C@H](F)C[C@@H]1Cl: 6